# Geometry (computed, isolated molecules, Å, at the energy minimum)

## N[C@@H]1N(C(=O)Oc2ccco2)C1(Cl)Cl, C7H6Cl2N2O3

20
N[C@@H]1N(C(=O)Oc2ccco2)C1(Cl)Cl C7H6Cl2N2O3
N 0.7293 1.7762 -3.6451
C -0.0105 1.3301 -2.5384
N 0.5288 0.2983 -1.6262
C 0.4024 0.4405 -0.2455
O 0.5251 1.4715 0.3494
O 0.1887 -0.7755 0.2957
C 0.0231 -0.8761 1.6419
C 0.0818 -0.0414 2.7062
C -0.2046 -0.8849 3.8346
C -0.4053 -2.1307 3.3521
O -0.2675 -2.1402 1.9902
C -0.5817 -0.0370 -2.4703
Cl -0.2702 -1.1960 -3.7378
Cl -2.1608 -0.2417 -1.7540
H 1.2659 1.0307 -4.0654
H 1.3467 2.5340 -3.3921
H -0.5970 2.0984 -2.0502
H 0.2965 1.0079 2.6887
H -0.2503 -0.5871 4.8665
H -0.6406 -3.0770 3.7996

Rotational constants (GHz): 1.148, 0.309, 0.278

## N[C@@H]1N[C@@H](C(=O)O)[C@H](F)[C@@H]1O, C5H9FN2O3

20
N[C@@H]1N[C@@H](C(=O)O)[C@H](F)[C@@H]1O C5H9FN2O3
N -1.4830 1.4703 1.3562
C -0.1832 1.0926 0.8308
N -0.0629 1.1608 -0.6313
C 0.0200 -0.1859 -1.1882
C 1.4242 -0.5380 -1.6395
O 2.3869 0.1717 -1.5143
O 1.4669 -1.7470 -2.2248
C -0.4485 -1.1035 -0.0636
F -1.8374 -1.0925 -0.0457
C 0.0787 -0.3854 1.1719
O -0.4726 -0.8004 2.3798
H -1.5753 2.4750 1.3876
H -2.2101 1.1160 0.7474
H 0.5585 1.7343 1.3017
H 0.7457 1.6987 -0.9102
H -0.6355 -0.3169 -2.0511
H 2.3819 -1.8939 -2.4969
H -0.1284 -2.1366 -0.1642
H 1.1597 -0.5504 1.1978
H -1.1856 -0.1689 2.5568

Rotational constants (GHz): 1.877, 0.824, 0.741

## N[C@@H]1N[C@H](C(=O)O)[C@@H](F)[C@@H]1O, C5H9FN2O3

20
N[C@@H]1N[C@H](C(=O)O)[C@@H](F)[C@@H]1O C5H9FN2O3
N 0.7867 2.0495 -0.6004
C -0.2050 0.9932 -0.7671
N -0.7953 0.6646 0.5382
C -0.8361 -0.7983 0.7028
C 0.1023 -1.2780 1.8142
O 0.2717 -2.4432 2.0391
O 0.6558 -0.3004 2.5300
C -0.4405 -1.3732 -0.6474
F -1.5728 -1.4260 -1.4543
C 0.4837 -0.3105 -1.2059
O 1.7194 -0.4492 -0.5569
H 0.4825 2.7009 0.1089
H 0.9205 2.5666 -1.4597
H -0.9827 1.2553 -1.4888
H -1.7181 1.0624 0.6239
H -1.8324 -1.1478 0.9699
H 0.3728 0.5249 2.0940
H 0.0002 -2.3633 -0.5857
H 0.5766 -0.3825 -2.2917
H 2.0108 0.4552 -0.3633

Rotational constants (GHz): 1.443, 1.063, 0.831

## N[C@@H]1N[C@H](NO)Nc2cccc(Br)c21, C8H11BrN4O

25
N[C@@H]1N[C@H](NO)Nc2cccc(Br)c21 C8H11BrN4O
N 1.3635 0.8741 -1.4341
C 1.1523 -0.4132 -0.7690
N 0.1875 -1.1596 -1.5591
C -1.1883 -0.7444 -1.4148
N -1.4898 0.5456 -2.0256
O -1.2194 0.4184 -3.4329
N -1.5768 -0.6811 -0.0213
C -0.6733 -0.2619 0.9451
C -1.1266 0.0104 2.2408
C -0.2344 0.3728 3.2341
C 1.1291 0.4608 2.9691
C 1.5589 0.1888 1.6802
Br 3.4210 0.3276 1.3287
C 0.6941 -0.1631 0.6479
H 1.6340 0.6973 -2.3948
H 2.1143 1.3790 -0.9796
H 2.0598 -1.0237 -0.7390
H 0.2667 -2.1473 -1.3640
H -1.8049 -1.4836 -1.9231
H -0.7624 1.1865 -1.7099
H -2.0380 0.7296 -3.8238
H -2.5210 -0.3617 0.1225
H -2.1834 -0.0719 2.4577
H -0.5990 0.5849 4.2291
H 1.8361 0.7356 3.7359

Rotational constants (GHz): 0.878, 0.367, 0.278

## N[C@@H]1N[C@@H]2[C@H]1CCCC[C@@H]2C(=O)Cn1nnc(B(O)O)c1F, C12H19BFN5O3

41
N[C@@H]1N[C@@H]2[C@H]1CCCC[C@@H]2C(=O)Cn1nnc(B(O)O)c1F C12H19BFN5O3
N -0.9067 -0.7373 -3.3046
C -0.2708 -0.8187 -2.0268
N -0.7390 0.0728 -0.9076
C 0.6508 0.5729 -0.6949
C 1.1389 -0.2169 -1.9398
C 2.3399 -1.1419 -1.9199
C 3.5905 -0.5004 -1.3220
C 3.6184 -0.5067 0.2053
C 2.6534 0.4495 0.9020
C 1.1422 0.2484 0.7146
C 0.6407 -1.1112 1.1625
O 1.0651 -2.1646 0.7454
C -0.4121 -1.1644 2.2754
N -1.4344 -0.1508 2.1975
N -1.2949 1.0523 2.8069
N -2.3306 1.7654 2.4903
C -3.1757 1.0577 1.6676
B -4.4871 1.7087 1.1608
O -5.3065 1.0245 0.3210
O -4.8005 2.9711 1.5557
C -2.5743 -0.1618 1.4932
F -2.9405 -1.2329 0.8361
H -1.8393 -1.1253 -3.2923
H -0.9534 0.2151 -3.6418
H -0.3103 -1.8570 -1.6953
H -1.3625 0.7929 -1.2534
H 0.7572 1.6519 -0.8240
H 1.2612 0.5035 -2.7540
H 2.1039 -2.0442 -1.3571
H 2.5382 -1.4469 -2.9493
H 4.4670 -1.0477 -1.6734
H 3.7007 0.5247 -1.6925
H 4.6230 -0.2287 0.5323
H 3.4472 -1.5256 0.5549
H 2.8653 0.4324 1.9739
H 2.8700 1.4706 0.5713
H 0.6551 0.9819 1.3614
H 0.0965 -1.0245 3.2298
H -0.8757 -2.1468 2.2547
H -6.0839 1.5368 0.0894
H -4.1270 3.3209 2.1469

Rotational constants (GHz): 0.509, 0.184, 0.162

## N[C@@H]1N[C@H]2[C@@H]1CCCC[C@H]2C(=O)Cn1nnc(B(O)O)c1F, C12H19BFN5O3

41
N[C@@H]1N[C@H]2[C@@H]1CCCC[C@H]2C(=O)Cn1nnc(B(O)O)c1F C12H19BFN5O3
N -0.6544 0.4380 -4.2658
C -0.6975 -0.3159 -3.0507
N -0.5542 0.4044 -1.7619
C 0.1783 -0.7455 -1.2068
C 0.5392 -1.1581 -2.6564
C 1.8584 -0.6585 -3.2278
C 3.0557 -1.1279 -2.4004
C 3.4676 -0.1202 -1.3231
C 2.3044 0.5595 -0.6016
C 1.2337 -0.4190 -0.1346
C 0.4609 0.1273 1.0439
O 0.2647 1.3026 1.2293
C -0.1196 -0.9223 1.9921
N -0.9910 -0.3380 2.9709
N -0.6277 -0.2289 4.2708
N -1.5698 0.4227 4.8766
C -2.5685 0.7717 3.9969
B -3.8005 1.5681 4.4998
O -3.8761 1.9182 5.8101
O -4.7894 1.9067 3.6334
C -2.1645 0.2803 2.7845
F -2.7101 0.3025 1.5881
H 0.0062 1.1991 -4.1867
H -1.5575 0.8354 -4.4814
H -1.5916 -0.9456 -3.0793
H -1.4061 0.6753 -1.2848
H -0.5000 -1.5090 -0.8012
H 0.4495 -2.2273 -2.8451
H 1.8666 0.4313 -3.2875
H 1.9287 -1.0217 -4.2531
H 3.9134 -1.3156 -3.0470
H 2.8121 -2.0896 -1.9398
H 4.1065 -0.6217 -0.5922
H 4.0794 0.6595 -1.7813
H 2.6887 1.1096 0.2577
H 1.8224 1.3003 -1.2389
H 1.6874 -1.3688 0.1727
H -0.6479 -1.6890 1.4243
H 0.6918 -1.4029 2.5371
H -3.1039 1.6081 6.2926
H -5.4853 2.4050 4.0668

Rotational constants (GHz): 0.633, 0.129, 0.114